**Computed geometry of BCc1ccc(C#N)cc1, C8H8BN (isolated molecules, Å, at the energy minimum)**

Rotational constants (GHz): 4.236, 0.755, 0.688

18
C8H8BN
B -2.416 -1.177 0.245
C -2.091 0.208 0.891
C -0.663 0.261 0.390
C 0.375 -0.303 1.139
C 1.678 -0.295 0.667
C 1.959 0.267 -0.579
C 3.306 0.283 -1.070
N 4.395 0.297 -1.465
C 0.930 0.810 -1.350
C -0.370 0.796 -0.868
H -2.161 -2.180 0.833
H -2.801 -1.230 -0.880
H -2.657 1.045 0.492
H -2.106 0.224 1.978
H 0.156 -0.739 2.104
H 2.479 -0.717 1.256
H 1.154 1.236 -2.317
H -1.168 1.214 -1.465